**Geometry, computed (gas phase, Å, at the energy minimum)**

17
C5H8FNO2
H 0.786 0.914 3.587
O -0.067 0.559 1.797
C 0.934 0.223 2.766
H -0.928 -1.646 -1.362
C -1.104 0.226 -0.258
C -0.039 -0.197 0.694
H 0.804 -0.804 3.097
F 1.285 1.470 -1.750
H 1.097 -0.512 -1.633
H -2.517 -0.762 -1.660
H -1.831 0.910 0.152
H 1.924 0.339 2.336
C -1.488 -0.719 -1.336
N -0.777 0.505 -1.668
H 0.585 0.249 -3.179
C 0.588 0.334 -2.094
O 0.749 -1.092 0.512

Structure: COC(=O)[C@@H]1C[N@]1CF

25
C9H14OS
S -1.846 0.436 -1.243
H 2.298 1.786 1.102
H -1.872 -0.678 0.790
C 1.612 1.601 1.930
H 1.244 -1.915 -1.567
C -0.841 1.874 1.721
C 1.252 -0.816 0.276
C 0.203 -0.048 0.622
C 0.863 -2.008 -0.547
H 2.277 -0.600 0.544
O -2.819 -0.443 -1.942
H 1.280 -2.932 -0.146
H -0.780 1.175 -3.191
H 1.530 2.513 2.517
H 0.380 1.100 -1.836
C -0.435 0.589 -2.343
C 0.264 1.171 1.428
H 2.059 0.827 2.554
H -1.027 -2.762 0.204
H -0.136 -0.403 -2.678
C -0.677 -2.001 -0.491
H -0.781 2.768 2.325
H -1.819 1.583 1.366
H -1.159 -2.199 -1.448
C -1.070 -0.619 0.052

Structure: C=C(C)C1=CCC[C@@H]1[S@@](C)=O

37
C13H20N4
C 1.218 -0.713 -1.250
H -1.245 -2.351 -0.752
C -0.792 -0.685 0.276
C -0.001 2.749 -1.746
H 1.169 -0.151 0.825
H 0.821 -1.822 2.804
H -0.883 2.514 -2.328
C 1.127 -2.280 0.722
H 2.308 -0.668 -1.254
H 3.150 3.577 0.304
C -1.443 -1.155 1.582
N 0.678 0.445 -1.935
H -0.994 0.386 0.170
H -0.284 0.292 -2.199
H 1.533 5.376 -0.241
H 0.832 -3.068 0.025
H -0.493 4.818 -1.565
N -0.978 -2.498 1.874
H 2.768 1.281 -0.449
C -2.940 -1.422 -0.204
N -2.862 -1.210 1.263
C 2.045 2.046 -0.695
H -3.395 -2.381 -0.438
C 1.359 4.364 -0.574
H -1.484 -2.857 2.672
H -3.543 -0.631 -0.652
C 0.224 4.048 -1.317
C 0.712 -0.912 0.183
H 0.729 -3.546 2.425
C 0.908 1.725 -1.445
H 0.942 -1.583 -1.847
H -3.280 -0.321 1.496
C 2.262 3.353 -0.271
H 2.214 -2.321 0.816
C 0.464 -2.554 2.062
N -1.574 -1.392 -0.745
H -1.272 -0.453 2.409

Structure: c1ccc(NC[C@@H]2CCN[C@@H]3NCN[C@H]23)cc1

37
C13H20N4
H -2.112 -2.054 -1.349
H -1.511 -2.201 -3.003
H -0.591 -1.496 0.697
C 0.408 -1.078 0.522
C 0.376 0.381 0.955
C -0.283 4.559 1.541
H 0.284 5.098 2.287
C -1.719 3.155 -0.367
H -2.284 2.603 -1.107
H 0.446 -3.770 1.167
H 2.162 -3.876 1.542
H 1.594 -0.605 -1.214
H -1.283 6.312 0.801
H 0.578 2.675 2.085
N -0.733 1.082 0.349
C -1.159 5.243 0.709
H -0.962 0.718 -0.568
C 1.430 -3.324 0.954
C 1.409 -1.864 1.364
H -2.560 5.039 -0.908
H 2.411 -1.447 1.235
C -0.114 3.181 1.428
H 1.145 -1.778 2.419
H 1.468 -2.711 -2.340
H 1.342 0.849 0.708
C 0.982 -2.698 -1.362
H -0.061 -0.599 -2.721
C -1.211 -2.104 -1.960
N 1.822 -3.418 -0.446
C -0.835 2.458 0.472
N -0.383 -3.239 -1.535
C 0.737 -1.235 -0.966
H -0.706 -3.558 -0.631
C -1.874 4.526 -0.249
N -0.411 -0.866 -1.810
H 0.278 0.420 2.044
H 1.921 -4.378 -0.742

Structure: c1ccc(NC[C@@H]2CCN[C@H]3NCN[C@@H]23)cc1

48
C15H26N6Si
N -4.550 1.094 -0.685
C -1.838 1.255 -0.355
C -2.494 1.695 -1.490
C 2.923 1.251 -2.314
H -1.950 2.127 -2.321
H 3.573 1.548 -1.491
N -3.817 1.621 -1.650
C 1.590 -0.196 -0.471
C -2.061 -1.814 2.166
C -3.597 0.476 3.499
H -1.893 -2.291 3.133
N 1.999 2.353 -2.587
H -0.448 -3.197 -1.999
H -0.640 1.846 3.048
H -0.479 0.411 4.052
Si -2.195 0.035 2.355
C 3.008 -1.283 -1.721
H -1.230 -2.065 1.507
H 3.514 1.771 2.049
C 2.135 -1.665 -0.504
H 2.502 3.227 -2.660
H -0.017 1.797 0.631
C 2.175 -0.003 -1.925
N -3.998 0.676 0.441
H 3.571 1.010 -3.166
H 0.420 -2.776 0.104
H 1.544 2.209 -3.480
H -3.709 1.558 3.582
N 0.300 -2.518 -1.950
H -3.408 0.080 4.498
C 2.324 0.591 0.520
H 0.056 1.865 -1.125
H 3.043 -1.990 -2.550
H 0.261 0.443 2.448
C 1.103 -2.752 -0.745
H 0.862 -2.658 -2.780
H -0.285 -0.627 -0.986
C -0.341 1.293 -0.280
C -0.610 0.755 3.023
C -2.663 0.743 0.649
H -4.538 0.071 3.133
H 4.030 -1.049 -1.424
H 2.694 -1.929 0.393
C 2.965 1.219 1.326
H 1.631 -3.712 -0.767
H 1.355 -0.185 -2.623
H -2.979 -2.224 1.741
N 0.159 -0.084 -0.250

Structure: C#CC1(NCc2cnnnc2[Si](C)(C)C)[C@@H](CN)C[C@@H]1CN

23
C11H9NO2
O -2.697 0.904 -2.579
C 1.306 -0.228 -0.188
C -0.732 -0.133 1.150
H -1.560 -0.295 3.572
O -2.944 0.858 -0.368
C -0.765 0.427 -1.305
H -1.789 0.064 1.230
H -3.629 1.124 -2.461
C -0.025 -0.528 2.265
C -0.093 0.028 -0.102
C 1.987 -0.085 -1.416
H -0.091 -0.622 4.294
H -0.587 0.847 -3.379
C 2.007 -0.627 0.977
H 1.909 -1.094 3.053
N -0.667 -0.749 3.479
C -0.060 0.546 -2.487
H 3.070 -0.817 0.902
C -2.215 0.739 -1.324
C 1.319 0.295 -2.551
H 3.051 -0.282 -1.443
C 1.366 -0.778 2.172
H 1.841 0.404 -3.490

Structure: Nc1ccc2cccc(C(=O)O)c2c1